**Calculated bond dissociation enthalpy by substituent (isolated molecules, 298.15 K, ±0.5 kcal/mol)**

substituent      molecule                product                         bond dissociation enthalpy (kcal/mol)
dimethylamino    CN(C)c1ccc(N(C)C)o1     CN(C)c1[c]cc(N(C)C)o1 + [H]     115.2
mercapto         CN(C)c1ccc(S)o1         CN(C)c1[c]cc(S)o1 + [H]         120.1
vinyl            C=Cc1ccc(N(C)C)o1       C=Cc1c[c]c(N(C)C)o1 + [H]       120.3
H                CN(C)c1ccco1            CN(C)c1[c]cco1 + [H]            120.3
hydroxymethyl    CN(C)c1ccc(CO)o1        CN(C)c1[c]cc(CO)o1 + [H]        120.4
chloro           CN(C)c1ccc(Cl)o1        CN(C)c1[c]cc(Cl)o1 + [H]        120.4
trifluoromethyl  CN(C)c1ccc(C(F)(F)F)o1  CN(C)c1[c]cc(C(F)(F)F)o1 + [H]  120.9
cyano            CN(C)c1ccc(C#N)o1       CN(C)c1[c]cc(C#N)o1 + [H]       121.0

substituent     molecule                          product                                   bond dissociation enthalpy (kcal/mol)
H               CC(C)COC(=O)c1ccccc1              CC(C)COC(=O)c1[c]cccc1 + [H]              113.5
formyl          CC(C)COC(=O)c1cccc(C=O)c1         CC(C)COC(=O)c1[c]ccc(C=O)c1 + [H]         113.8
methyl          Cc1cccc(C(=O)OCC(C)C)c1           Cc1cc[c]c(C(=O)OCC(C)C)c1 + [H]           113.8
carbamoyl       CC(C)COC(=O)c1cccc(C(N)=O)c1      CC(C)COC(=O)c1[c]ccc(C(N)=O)c1 + [H]      113.8
carboxy         CC(C)COC(=O)c1cccc(C(=O)O)c1      CC(C)COC(=O)c1[c]ccc(C(=O)O)c1 + [H]      113.9
mercapto        CC(C)COC(=O)c1cccc(S)c1           CC(C)COC(=O)c1[c]ccc(S)c1 + [H]           114.3
acetamido       CC(=O)Nc1cccc(C(=O)OCC(C)C)c1     CC(=O)Nc1cc[c]c(C(=O)OCC(C)C)c1 + [H]     114.4
methylsulfonyl  CC(C)COC(=O)c1cccc(S(C)(=O)=O)c1  CC(C)COC(=O)c1[c]ccc(S(C)(=O)=O)c1 + [H]  114.5

substituent  molecule         product                   bond dissociation enthalpy (kcal/mol)
isopropyl    CC(C)COCC(F)F    CC(C)CO[CH]C(F)F + [H]    95.4
H            COCC(F)F         CO[CH]C(F)F + [H]         95.4
acetamido    CC(=O)NCOCC(F)F  CC(=O)NCO[CH]C(F)F + [H]  96.0
methoxy      COCOCC(F)F       COCO[CH]C(F)F + [H]       96.2
oxiranyl     FC(F)COCC1CO1    FC(F)[CH]OCC1CO1 + [H]    96.4
mercapto     FC(F)COCS        FC(F)[CH]OCS + [H]        97.2
chloro       FC(F)COCCl       FC(F)[CH]OCCl + [H]       98.2